**Electron affinities of radicals (calculated, isolated molecules, 298.15 K, machine-learned potential, ±1.9 kJ/mol)**

radical: anion; electron affinity (kJ/mol)
- COC(C)CCC[NH]: COC(C)CCC[NH-]; 83.4
- [CH2]C(=O)SCC(=C)C: C=C(C)CSC([CH2-])=O; 219.5